Computed conformers (gas phase, atoms numbered as in the SMILES, hydrogens last, from a machine-learned potential, ±0.004 eV)

O/N=C/[C@H]1CCC[C@H](O)C1:

conformer: shape | relative energy (eV)
1: H11-O1-N2-C3 -179°; N2-C3-C4-C5 -120°; C7-C8-O9-H21 180°; C3 on C4 equatorial; O9 on C8 axial | 0.000
2: H11-O1-N2-C3 180°; N2-C3-C4-C5 122°; C7-C8-O9-H21 -179°; C3 on C4 equatorial; O9 on C8 axial | 0.003
3: H11-O1-N2-C3 179°; N2-C3-C4-C5 -119°; C7-C8-O9-H21 58°; C3 on C4 equatorial; O9 on C8 axial | 0.006
4: H11-O1-N2-C3 180°; N2-C3-C4-C5 118°; C7-C8-O9-H21 58°; C3 on C4 equatorial; O9 on C8 axial | 0.010
5: H11-O1-N2-C3 -179°; N2-C3-C4-C5 -4°; C7-C8-O9-H21 177°; C3 on C4 equatorial; O9 on C8 axial | 0.018

O/N=C/[C@H]1CCC[C@@H](O)C1:

1: H11-O1-N2-C3 -180°; N2-C3-C4-C5 120°; C7-C8-O9-H21 -179°; C3 on C4 equatorial; O9 on C8 equatorial | 0.000
2: H11-O1-N2-C3 -180°; N2-C3-C4-C5 116°; C7-C8-O9-H21 -57°; C3 on C4 equatorial; O9 on C8 equatorial | 0.004
3: H11-O1-N2-C3 -180°; N2-C3-C4-C5 -122°; C7-C8-O9-H21 176°; C3 on C4 equatorial; O9 on C8 equatorial | 0.013
4: H11-O1-N2-C3 180°; N2-C3-C4-C5 -2°; C7-C8-O9-H21 -55°; C3 on C4 equatorial; O9 on C8 equatorial | 0.018
5: H11-O1-N2-C3 180°; N2-C3-C4-C5 -110°; C7-C8-O9-H21 148°; hydrogen bond O9-H···N2 2.11 Å | 0.200

O/N=C\[C@H]1CCC[C@H](O)C1:

1: H11-O1-N2-C3 -177°; N2-C3-C4-C5 157°; C7-C8-O9-H21 -173°; C3 on C4 equatorial; O9 on C8 axial | 0.000
2: H11-O1-N2-C3 -178°; N2-C3-C4-C5 161°; C7-C8-O9-H21 -178°; C3 on C4 axial; O9 on C8 equatorial | 0.043
3: H11-O1-N2-C3 178°; N2-C3-C4-C5 83°; C7-C8-O9-H21 -58°; C3 on C4 equatorial; O9 on C8 axial | 0.049
4: H11-O1-N2-C3 178°; N2-C3-C4-C5 76°; C7-C8-O9-H21 56°; C3 on C4 axial; O9 on C8 equatorial | 0.054

O/N=C\[C@H]1CCC[C@@H](O)C1:

1: H11-O1-N2-C3 -178°; N2-C3-C4-C5 155°; C7-C8-O9-H21 178°; C3 on C4 equatorial; O9 on C8 equatorial | 0.000
2: H11-O1-N2-C3 179°; N2-C3-C4-C5 82°; C7-C8-O9-H21 -55°; C3 on C4 equatorial; O9 on C8 equatorial | 0.005
3: H11-O1-N2-C3 179°; N2-C3-C4-C5 112°; C7-C8-O9-H21 60°; C3 on C4 equatorial; O9 on C8 equatorial | 0.031
4: H11-O1-N2-C3 -180°; N2-C3-C4-C5 -63°; C7-C8-O9-H21 175°; C3 on C4 equatorial; O9 on C8 equatorial | 0.100